Conformers, calculated (gas phase, atoms numbered as in the SMILES, hydrogens last, ±0.004 eV)

O/N=C/c1cc(O)c2cnnnc2c1F

| conformer | shape | relative energy (eV) |
| --- | --- | --- |
| 1 | H16-O1-N2-C3 180°; N2-C3-C4-C5 0°; C5-C6-O7-H19 0° | 0.000 |
| 2 | H16-O1-N2-C3 -180°; N2-C3-C4-C5 0°; C5-C6-O7-H19 180° | 0.101 |
| 3 | H16-O1-N2-C3 -180°; N2-C3-C4-C5 -179°; C5-C6-O7-H19 0° | 0.174 |
| 4 | H16-O1-N2-C3 180°; N2-C3-C4-C5 180°; C5-C6-O7-H19 -179° | 0.245 |

CS(=O)(=O)c1cccnc1-c1ccc(C#N)cc1

| conformer | shape | relative energy (eV) |
| --- | --- | --- |
| 1 | C1-S2-C5-C6 -123°; N9-C10-C11-C12 -125° | 0.000 |
| 2 | C1-S2-C5-C6 -26°; N9-C10-C11-C12 -132° | 0.151 |